## Bond dissociation enthalpy by substituent, calculated (isolated molecules, 298.15 K, ±0.02 eV)

substituent: molecule; product; bond dissociation enthalpy (eV)
methylsulfonyl: Cc1ccc2nc(S(C)(=O)=O)[nH]c2c1; Cc1[c]c2[nH]c(S(C)(=O)=O)nc2cc1 + [H]; 4.947
acetamido: CC(=O)Nc1nc2ccc(C)cc2[nH]1; CC(=O)Nc1nc2ccc(C)[c]c2[nH]1 + [H]; 4.929
hydroxy: Cc1ccc2nc(O)[nH]c2c1; Cc1[c]c2[nH]c(O)nc2cc1 + [H]; 4.923
formyl: Cc1ccc2nc(C=O)[nH]c2c1; Cc1[c]c2[nH]c(C=O)nc2cc1 + [H]; 4.940
phenyl: Cc1ccc2nc(-c3ccccc3)[nH]c2c1; Cc1[c]c2[nH]c(-c3ccccc3)nc2cc1 + [H]; 4.918
H: Cc1ccc2nc[nH]c2c1; Cc1[c]c2[nH]cnc2cc1 + [H]; 4.913
isopropyl: Cc1ccc2nc(C(C)C)[nH]c2c1; Cc1[c]c2[nH]c(C(C)C)nc2cc1 + [H]; 4.911
methoxy: COc1nc2ccc(C)cc2[nH]1; COc1nc2ccc(C)[c]c2[nH]1 + [H]; 4.920
acetoxy: CC(=O)Oc1nc2ccc(C)cc2[nH]1; CC(=O)Oc1nc2ccc(C)[c]c2[nH]1 + [H]; 4.932
vinyl: C=Cc1nc2ccc(C)cc2[nH]1; C=Cc1nc2ccc(C)[c]c2[nH]1 + [H]; 4.918
methyl: Cc1ccc2nc(C)[nH]c2c1; Cc1[c]c2[nH]c(C)nc2cc1 + [H]; 4.910
methylthio: CSc1nc2ccc(C)cc2[nH]1; CSc1nc2ccc(C)[c]c2[nH]1 + [H]; 4.922
hydroxymethyl: Cc1ccc2nc(CO)[nH]c2c1; Cc1[c]c2[nH]c(CO)nc2cc1 + [H]; 4.921
tert-butyl: Cc1ccc2nc(C(C)(C)C)[nH]c2c1; Cc1[c]c2[nH]c(C(C)(C)C)nc2cc1 + [H]; 4.909
trifluoromethyl: Cc1ccc2nc(C(F)(F)F)[nH]c2c1; Cc1[c]c2[nH]c(C(F)(F)F)nc2cc1 + [H]; 4.936
carboxy: Cc1ccc2nc(C(=O)O)[nH]c2c1; Cc1[c]c2[nH]c(C(=O)O)nc2cc1 + [H]; 4.949
amino: Cc1ccc2nc(N)[nH]c2c1; Cc1[c]c2[nH]c(N)nc2cc1 + [H]; 4.912
carbamoyl: Cc1ccc2nc(C(N)=O)[nH]c2c1; Cc1[c]c2[nH]c(C(N)=O)nc2cc1 + [H]; 4.942
cyano: Cc1ccc2nc(C#N)[nH]c2c1; Cc1[c]c2[nH]c(C#N)nc2cc1 + [H]; 4.944
aminomethyl: Cc1ccc2nc(CN)[nH]c2c1; Cc1[c]c2[nH]c(CN)nc2cc1 + [H]; 4.915

acetamido: CC(=O)NCOCC#N; CC(=O)NC[O] + [CH2]C#N; 3.363
carbamoyl: N#CCOCC(N)=O; [CH2]C#N + NC(=O)C[O]; 3.193
cyclopropyl: N#CCOCC1CC1; [CH2]C#N + [O]CC1CC1; 3.269
methoxycarbonyl: COC(=O)COCC#N; COC(=O)C[O] + [CH2]C#N; 3.350
vinyl: C=CCOCC#N; C=CC[O] + [CH2]C#N; 3.302
benzyl: N#CCOCCc1ccccc1; [CH2]C#N + [O]CCc1ccccc1; 3.272
methoxy: COCOCC#N; COC[O] + [CH2]C#N; 3.235
ethynyl: C#CCOCC#N; C#CC[O] + [CH2]C#N; 3.316
hydroxy: N#CCOCO; [CH2]C#N + [O]CO; 3.217
methylthio: CSCOCC#N; CSC[O] + [CH2]C#N; 3.233
trifluoromethyl: N#CCOCC(F)(F)F; [CH2]C#N + [O]CC(F)(F)F; 3.243
ethyl: CCCOCC#N; CCC[O] + [CH2]C#N; 3.274
methylsulfonyl: CS(=O)(=O)COCC#N; CS(=O)(=O)C[O] + [CH2]C#N; 3.327
acetoxy: CC(=O)OCOCC#N; CC(=O)OC[O] + [CH2]C#N; 3.227
amino: N#CCOCN; [CH2]C#N + NC[O]; 3.248
isopropyl: CC(C)COCC#N; CC(C)C[O] + [CH2]C#N; 3.268
carboxy: N#CCOCC(=O)O; [CH2]C#N + [O]CC(=O)O; 3.312
mercapto: N#CCOCS; [CH2]C#N + [O]CS; 3.267
2-furyl: N#CCOCc1ccco1; [CH2]C#N + [O]Cc1ccco1; 3.334
tert-butyl: CC(C)(C)COCC#N; CC(C)(C)C[O] + [CH2]C#N; 3.249

fluoro: C#Cc1ccccc1F; C#Cc1c[c]ccc1F + [H]; 4.935
hydroxymethyl: C#Cc1ccccc1CO; C#Cc1c[c]ccc1CO + [H]; 4.907
benzyl: C#Cc1ccccc1Cc1ccccc1; C#Cc1c[c]ccc1Cc1ccccc1 + [H]; 4.907
carboxy: C#Cc1ccccc1C(=O)O; C#Cc1c[c]ccc1C(=O)O + [H]; 4.901
hydroxy: C#Cc1ccccc1O; C#Cc1c[c]ccc1O + [H]; 4.938
nitro: C#Cc1ccccc1[N+](=O)[O-]; C#Cc1c[c]ccc1[N+](=O)[O-] + [H]; 4.923
isopropyl: C#Cc1ccccc1C(C)C; C#Cc1c[c]ccc1C(C)C + [H]; 4.903
methoxycarbonyl: C#Cc1ccccc1C(=O)OC; C#Cc1c[c]ccc1C(=O)OC + [H]; 4.901
acetoxy: C#Cc1ccccc1OC(C)=O; C#Cc1c[c]ccc1OC(C)=O + [H]; 4.923
ethyl: C#Cc1ccccc1CC; C#Cc1c[c]ccc1CC + [H]; 4.905
aminomethyl: C#Cc1ccccc1CN; C#Cc1c[c]ccc1CN + [H]; 4.905
methylthio: C#Cc1ccccc1SC; C#Cc1c[c]ccc1SC + [H]; 4.906
methyl: C#Cc1ccccc1C; C#Cc1c[c]ccc1C + [H]; 4.906
formyl: C#Cc1ccccc1C=O; C#Cc1c[c]ccc1C=O + [H]; 4.901
vinyl: C#Cc1ccccc1C=C; C#Cc1c[c]ccc1C=C + [H]; 4.908
mercapto: C#Cc1ccccc1S; C#Cc1c[c]ccc1S + [H]; 4.926
phenyl: C#Cc1ccccc1-c1ccccc1; C#Cc1c[c]ccc1-c1ccccc1 + [H]; 4.906
dimethylamino: C#Cc1ccccc1N(C)C; C#Cc1c[c]ccc1N(C)C + [H]; 4.925
ethynyl: C#Cc1ccccc1C#C; C#Cc1c[c]ccc1C#C + [H]; 4.908
amino: C#Cc1ccccc1N; C#Cc1c[c]ccc1N + [H]; 4.939